Bonds broken and formed (calculated, isolated molecules, 298.15 K, bond dissociation enthalpies in kcal/mol, ±0.5 kcal/mol)

O=[N+]([O-])OCF + chloromethane, CCl -> fluoromethane, CF + O=[N+]([O-])OCCl
Broken: F-C in O=[N+]([O-])OCF 115.0, C-Cl in chloromethane, CCl 83.6
Formed: F-C in fluoromethane, CF 110.3, C-Cl in O=[N+]([O-])OCCl 82.1
ΔH = 198.6 - 192.4 = 6.2 kcal/mol

CSN1CCN(C(C)C)CC1 + methane, C -> ethane, CC + CC(C)N1CCN(S)CC1
Broken: C-S in CSN1CCN(C(C)C)CC1 58.0, C-H in methane, C 104.7
Formed: C-C in ethane, CC 90.0, S-H in CC(C)N1CCN(S)CC1 70.6
ΔH = 162.7 - 160.6 = 2.1 kcal/mol